**Computed proton affinities (isolated molecules, 298.15 K, machine-learned potential, ±0.6 kcal/mol)**

NCN1CCC(c2ccccc2)C1:

ion formed,atom,proton affinity (kcal/mol)
NC[NH+]1CCC(c2ccccc2)C1,N,234.0
[NH3+]CN1CCC(c2ccccc2)C1,N,220.4

CC(=O)Nc1cncc(N(C)C)c1:

ion formed,atom,proton affinity (kcal/mol)
CC(=O)Nc1c[nH+]cc(N(C)C)c1,N,235.2
CC(=O)Nc1cncc([NH+](C)C)c1,N,223.7
CC(=[OH+])Nc1cncc(N(C)C)c1,O,211.9

C=COCC=CC(C)C:

ion formed,atom,proton affinity (kcal/mol)
C=C[OH+]CC=CC(C)C,O,191.9

CSc1cccc(C(=O)OCC(F)(F)F)c1:

ion formed,atom,proton affinity (kcal/mol)
C[SH+]c1cccc(C(=O)OCC(F)(F)F)c1,S,196.7
CSc1cccc(C(=[OH+])OCC(F)(F)F)c1,O,196.0